Calculated vibrations (isolated molecules, harmonic):

**c1nc2c(s1)CCS[C@@H]1CCNC[C@@H]21, C10H14N2S2**

Vibrational wavenumbers, cm⁻¹: 46, 79, 130, 166, 189, 232, 245, 294, 311, 342, 380, 387, 427, 460, 468, 521, 542, 587, 678, 698, 705, 758, 774, 805, 822, 829, 870, 893, 920, 928, 955, 991, 1013, 1042, 1059, 1091, 1106, 1116, 1151, 1186, 1189, 1200, 1217, 1243, 1257, 1269, 1282, 1309, 1318, 1331, 1340, 1360, 1371, 1383, 1387, 1432, 1453, 1462, 1479, 1484, 1484, 1497, 1511, 1567, 2936, 2970, 3023, 3034, 3036, 3041, 3045, 3082, 3086, 3096, 3101, 3111, 3228, 3536
Zero-point energy: 146.3 kcal/mol
Entropy at 298.15 K (vibrations below 60 cm^-1 counted as 60): 451.7 J/(mol K)
Rotational constants (GHz): 0.866, 0.462, 0.316

**c1nc2c(s1)CNCS2, C5H6N2S2**

Vibrational wavenumbers, cm⁻¹: 84, 161, 251, 308, 332, 376, 418, 492, 509, 619, 663, 681, 732, 797, 810, 855, 909, 923, 992, 1082, 1126, 1175, 1216, 1232, 1306, 1312, 1345, 1384, 1455, 1476, 1494, 1503, 1543, 3038, 3070, 3093, 3136, 3233, 3530
Zero-point energy: 69.6 kcal/mol
Entropy at 298.15 K (vibrations below 60 cm^-1 counted as 60): 365.2 J/(mol K)
Rotational constants (GHz): 2.263, 1.088, 0.754

**c1nc2c(s1)CS[C@@H]1NCC[C@@H]21, C8H10N2S2**

Vibrational wavenumbers, cm⁻¹: 82, 88, 130, 185, 221, 236, 326, 337, 379, 404, 457, 510, 584, 599, 660, 734, 753, 774, 788, 811, 837, 871, 878, 912, 936, 945, 1012, 1040, 1089, 1111, 1160, 1162, 1192, 1203, 1220, 1250, 1282, 1286, 1301, 1321, 1333, 1354, 1382, 1413, 1437, 1456, 1473, 1503, 1533, 1573, 2940, 3033, 3040, 3047, 3061, 3087, 3101, 3135, 3230, 3570
Zero-point energy: 109.7 kcal/mol
Entropy at 298.15 K (vibrations below 60 cm^-1 counted as 60): 416.8 J/(mol K)
Rotational constants (GHz): 1.320, 0.600, 0.428

**c1nc2c(s1)N(C[C@@H]1CC[C@@H]3CCC[C@@H]31)CNC2, C14H21N3S**

Vibrational wavenumbers, cm⁻¹: 21, 35, 50, 86, 103, 138, 173, 194, 226, 259, 280, 306, 317, 364, 378, 415, 466, 506, 522, 540, 550, 560, 589, 616, 635, 656, 682, 713, 764, 772, 798, 815, 858, 870, 909, 912, 932, 938, 942, 960, 964, 969, 997, 1020, 1026, 1032, 1044, 1064, 1090, 1096, 1124, 1137, 1160, 1176, 1191, 1202, 1218, 1226, 1231, 1242, 1249, 1275, 1282, 1299, 1309, 1313, 1320, 1322, 1331, 1340, 1342, 1347, 1357, 1360, 1377, 1381, 1404, 1416, 1440, 1465, 1489, 1492, 1494, 1498, 1500, 1504, 1506, 1510, 1515, 1582, 2975, 2982, 3016, 3021, 3025, 3028, 3038, 3040, 3041, 3062, 3076, 3078, 3088, 3094, 3094, 3097, 3098, 3100, 3104, 3233, 3527
Zero-point energy: 214.3 kcal/mol
Entropy at 298.15 K (vibrations below 60 cm^-1 counted as 60): 521.3 J/(mol K)
Rotational constants (GHz): 0.748, 0.239, 0.199

**c1nc2c(s1)SCCC2, C6H7NS2**

Vibrational wavenumbers, cm⁻¹: 83, 158, 264, 289, 300, 367, 415, 507, 535, 574, 642, 683, 698, 795, 841, 854, 894, 912, 1018, 1051, 1065, 1080, 1157, 1196, 1247, 1277, 1310, 1325, 1381, 1398, 1459, 1472, 1484, 1495, 1550, 3032, 3044, 3056, 3088, 3097, 3119, 3229
Zero-point energy: 76.4 kcal/mol
Entropy at 298.15 K (vibrations below 60 cm^-1 counted as 60): 367.0 J/(mol K)
Rotational constants (GHz): 2.169, 1.125, 0.763

**c1nc2c3c(cnc2s1)CCCC3, C10H10N2S**

Vibrational wavenumbers, cm⁻¹: 78, 112, 159, 217, 246, 301, 332, 368, 433, 462, 487, 511, 546, 570, 619, 637, 684, 740, 767, 832, 853, 855, 870, 905, 909, 937, 950, 991, 1075, 1094, 1109, 1160, 1187, 1224, 1239, 1261, 1278, 1299, 1313, 1319, 1368, 1373, 1380, 1390, 1398, 1476, 1484, 1488, 1498, 1503, 1506, 1598, 1622, 3021, 3026, 3029, 3035, 3074, 3089, 3090, 3096, 3158, 3217
Zero-point energy: 115.6 kcal/mol
Entropy at 298.15 K (vibrations below 60 cm^-1 counted as 60): 408.6 J/(mol K)
Rotational constants (GHz): 1.690, 0.519, 0.404